Relaxed molecules, calculated positions (Å). Atoms in the order of the SMILES, hydrogens last

C[S@@](=O)C[C@@H](O)[C@H](O)CC(=O)O:

atom  x (Å)   y (Å)   z (Å)
C1    3.015   0.083   -2.396
S2    1.712   0.993   -1.573
O3    0.522   0.889   -2.477
C4    1.458   -0.193  -0.240
C5    0.347   0.199   0.736
O6    0.624   1.437   1.352
C7    -1.058  0.233   0.112
O8    -1.269  1.480   -0.528
C9    -2.131  0.109   1.176
C10   -2.222  -1.276  1.745
O11   -1.544  -2.219  1.423
O12   -3.183  -1.365  2.683
H13   3.884   0.030   -1.744
H14   2.647   -0.909  -2.651
H15   3.259   0.638   -3.298
H16   1.246   -1.161  -0.700
H17   2.405   -0.238  0.302
H18   0.358   -0.565  1.514
H19   0.142   2.096   0.834
H20   -1.156  -0.588  -0.602
H21   -0.821  1.429   -1.391
H22   -1.953  0.814   1.989
H23   -3.100  0.365   0.746
H24   -3.182  -2.281  2.989

CO[C@@](O)(C#N)Cc1ccc(C(F)(F)F)cc1:

atom  x (Å)   y (Å)   z (Å)
C1    -1.945  2.353   1.973
O2    -0.931  2.010   1.031
C3    -1.395  1.774   -0.260
O4    -2.339  0.744   -0.316
C5    -2.091  2.980   -0.790
N6    -2.573  3.948   -1.199
C7    -0.161  1.488   -1.127
C8    0.473   0.175   -0.765
C9    0.159   -0.977  -1.489
C10   0.708   -2.207  -1.143
C11   1.580   -2.287  -0.066
C12   2.214   -3.602  0.285
F13   1.436   -4.636  -0.049
F14   2.471   -3.698  1.593
F15   3.381   -3.769  -0.354
C16   1.908   -1.148  0.662
C17   1.353   0.076   0.314
H18   -2.694  1.567   2.042
H19   -2.424  3.294   1.696
H20   -1.439  2.469   2.925
H21   -1.866  -0.080  -0.153
H22   0.536   2.313   -0.991
H23   -0.483  1.477   -2.167
H24   -0.516  -0.910  -2.332
H25   0.458   -3.094  -1.706
H26   2.585   -1.220  1.500
H27   1.593   0.960   0.887